**Conformers of COC[C@@H](F)Cc1ccccc1 (calculated, isolated molecules, atoms numbered as in the SMILES, hydrogens last, ±0.4 kJ/mol)**

conformer: shape | relative energy (kJ/mol)
1: C1-O2-C3-C4 176°; O2-C3-C4-F5 179°; C3-C4-C6-C7 -51°; C4-C6-C7-C8 99° | 0.00
2: C1-O2-C3-C4 176°; O2-C3-C4-F5 -72°; C3-C4-C6-C7 63°; C4-C6-C7-C8 82° | 0.06
3: C1-O2-C3-C4 76°; O2-C3-C4-F5 -76°; C3-C4-C6-C7 66°; C4-C6-C7-C8 86° | 1.44
4: C1-O2-C3-C4 -179°; O2-C3-C4-F5 173°; C3-C4-C6-C7 172°; C4-C6-C7-C8 -103° | 3.79
5: C1-O2-C3-C4 -178°; O2-C3-C4-F5 70°; C3-C4-C6-C7 69°; C4-C6-C7-C8 70° | 5.02